Interaction energies (calculated, isolated molecules, molecules kept rigid in the shapes that they have in contact, zero with the same shapes far apart, ±0.4 kJ/mol)

O=NCCBr and methanethiol (CS), N···S

| distance (Å) | interaction energy (kJ/mol) |
| --- | --- |
| 2.92 | -11.1 |
| 3.12 | -16.1 |
| 3.32 | -17.2 |
| 3.52 | -16.5 |
| 3.72 | -14.9 |
| 4.02 | -12.0 |
| 4.32 | -9.4 |
| 4.82 | -6.1 |
| 5.32 | -4.1 |
| 6.32 | -2.0 |
| 7.32 | -1.1 |
| 9.32 | -0.5 |

2-pyridone (O=c1cccc[nH]1) and dimethyl disulfide (CSSC), H···S

| distance (Å) | interaction energy (kJ/mol) |
| --- | --- |
| 2.01 | -20.9 |
| 2.21 | -35.1 |
| 2.41 | -38.3 |
| 2.61 | -36.3 |
| 2.81 | -32.2 |
| 3.11 | -25.4 |
| 3.41 | -19.4 |
| 3.91 | -12.1 |
| 4.41 | -7.7 |
| 5.41 | -3.6 |
| 6.41 | -1.9 |
| 8.41 | -0.7 |

C[SiH2][N+](=O)[O-] and hydrogen chloride (Cl), Si···Cl

| distance (Å) | interaction energy (kJ/mol) |
| --- | --- |
| 3.51 | -15.4 |
| 3.71 | -22.3 |
| 3.91 | -24.0 |
| 4.11 | -22.8 |
| 4.31 | -20.4 |
| 4.61 | -16.2 |
| 4.91 | -12.4 |
| 5.41 | -7.8 |
| 5.91 | -5.0 |
| 6.91 | -2.4 |
| 7.91 | -1.3 |
| 9.91 | -0.5 |

CC/C=N/N and ammonia (N), N···N

| distance (Å) | interaction energy (kJ/mol) |
| --- | --- |
| 2.64 | -7.9 |
| 2.84 | -21.2 |
| 3.04 | -24.1 |
| 3.24 | -22.5 |
| 3.44 | -19.4 |
| 3.74 | -14.4 |
| 4.04 | -10.3 |
| 4.54 | -5.9 |
| 5.04 | -3.4 |
| 6.04 | -1.3 |
| 7.04 | -0.5 |
| 9.04 | -0.1 |

pyrrole (c1cc[nH]c1) and bromine (BrBr), C···Br

| distance (Å) | interaction energy (kJ/mol) |
| --- | --- |
| 2.57 | -10.3 |
| 2.77 | -22.2 |
| 2.97 | -24.9 |
| 3.17 | -23.3 |
| 3.37 | -20.2 |
| 3.67 | -15.1 |
| 3.97 | -10.8 |
| 4.47 | -6.2 |
| 4.97 | -3.6 |
| 5.97 | -1.2 |
| 6.97 | -0.4 |
| 8.97 | -0.1 |

[O-][N+]#CC(F)F and acetic acid (CC(=O)O), N···O

| distance (Å) | interaction energy (kJ/mol) |
| --- | --- |
| 2.57 | -19.1 |
| 2.77 | -26.9 |
| 2.97 | -28.7 |
| 3.17 | -27.5 |
| 3.37 | -25.1 |
| 3.67 | -20.8 |
| 3.97 | -16.8 |
| 4.47 | -11.4 |
| 4.97 | -7.8 |
| 5.97 | -3.7 |
| 6.97 | -1.9 |
| 8.97 | -0.7 |